# Conformers of c1ccc(Cc2ccnnc2CCCc2ncno2)cc1, calculated (gas phase, atoms numbered as in the SMILES, hydrogens last, ±0.004 eV)

{"conformer": "1", "shape": "C3-C4-C5-C6 -158°; C4-C5-C6-C7 -107°; N10-C11-C12-C13 25°; C11-C12-C13-C14 65°; C12-C13-C14-C15 70°", "relative_energy_ev": 0.000}
{"conformer": "2", "shape": "C3-C4-C5-C6 -146°; C4-C5-C6-C7 -109°; N10-C11-C12-C13 -88°; C11-C12-C13-C14 180°; C12-C13-C14-C15 62°", "relative_energy_ev": 0.027}
{"conformer": "3", "shape": "C3-C4-C5-C6 45°; C4-C5-C6-C7 -101°; N10-C11-C12-C13 13°; C11-C12-C13-C14 66°; C12-C13-C14-C15 55°", "relative_energy_ev": 0.031}
{"conformer": "4", "shape": "C3-C4-C5-C6 -85°; C4-C5-C6-C7 -5°; N10-C11-C12-C13 40°; C11-C12-C13-C14 59°; C12-C13-C14-C15 62°", "relative_energy_ev": 0.044}
{"conformer": "5", "shape": "C3-C4-C5-C6 -83°; C4-C5-C6-C7 -13°; N10-C11-C12-C13 93°; C11-C12-C13-C14 -50°; C12-C13-C14-C15 84°", "relative_energy_ev": 0.045}